Conformers, computed (gas phase, atoms numbered as in the SMILES, hydrogens last, machine-learned potential, ±0.4 kJ/mol):

**O=[N+]([O-])[C@@H]1S[C@@H]2Nc3cnnnc3[C@@H]12**

| conformer | shape | energy above the lowest (kJ/mol) |
| --- | --- | --- |
| 1 | O1-N2-C4-S5 107° | 0.00 |
| 2 | O1-N2-C4-S5 105° | 23.12 |

**O=[N+]([O-])[C@@H]1S[C@H]2Nc3cnnnc3[C@@H]21**

| conformer | shape | energy above the lowest (kJ/mol) |
| --- | --- | --- |
| 1 | O1-N2-C4-S5 86° | 0.00 |
| 2 | O1-N2-C4-S5 88° | 25.93 |

**C=C(C)[C@H]1C=C[C@@H](Cc2ccccc2)C=C1**

| conformer | shape | energy above the lowest (kJ/mol) |
| --- | --- | --- |
| 1 | C1-C2-C4-C5 117°; C6-C7-C8-C9 63°; C7-C8-C9-C10 90° | 0.00 |
| 2 | C1-C2-C4-C5 117°; C6-C7-C8-C9 -174°; C7-C8-C9-C10 -101° | 3.24 |

**C=C(C)[C@H]1C=C[C@H](Cc2ccccc2)C=C1**

| conformer | shape | energy above the lowest (kJ/mol) |
| --- | --- | --- |
| 1 | C1-C2-C4-C5 119°; C6-C7-C8-C9 63°; C7-C8-C9-C10 -101° | 0.00 |
| 2 | C1-C2-C4-C5 115°; C6-C7-C8-C9 -62°; C7-C8-C9-C10 90° | 1.41 |
| 3 | C1-C2-C4-C5 118°; C6-C7-C8-C9 -63°; C7-C8-C9-C10 89° | 1.68 |

**C=C/C=C(\O)C(=O)[S@@](C)=O**

| conformer | shape | energy above the lowest (kJ/mol) |
| --- | --- | --- |
| 1 | C1-C2-C3-C4 -180°; C3-C4-O5-H15 -179°; C3-C4-C6-O7 180°; C4-C6-S8-C9 -122°; hydrogen bond O5-H···O7 2.06 Å | 0.00 |
| 2 | C1-C2-C3-C4 179°; C3-C4-O5-H15 166°; C3-C4-C6-O7 7°; C4-C6-S8-C9 -103°; hydrogen bond O5-H···O10 1.70 Å | 1.64 |
| 3 | C1-C2-C3-C4 1°; C3-C4-O5-H15 174°; C3-C4-C6-O7 4°; C4-C6-S8-C9 -106°; hydrogen bond O5-H···O10 1.69 Å | 9.43 |
| 4 | C1-C2-C3-C4 -180°; C3-C4-O5-H15 177°; C3-C4-C6-O7 -174°; C4-C6-S8-C9 86°; hydrogen bond O5-H···O7 2.10 Å | 9.75 |

**CN(C)[C@@H]1CC[C@@](C)(/N=N/c2ccccc2)[C@H]1OC(F)(F)F**

| conformer | shape | energy above the lowest (kJ/mol) |
| --- | --- | --- |
| 1 | C1-N2-C4-C5 72°; C6-C7-N9-N10 -120°; N9-N10-C11-C12 -166°; C7-C17-O18-C19 -111°; C17-O18-C19-F20 180° | 0.00 |
| 2 | C1-N2-C4-C5 -176°; C6-C7-N9-N10 -107°; N9-N10-C11-C12 -167°; C7-C17-O18-C19 -94°; C17-O18-C19-F20 -75° | 0.09 |
| 3 | C1-N2-C4-C5 -177°; C6-C7-N9-N10 162°; N9-N10-C11-C12 7°; C7-C17-O18-C19 -149°; C17-O18-C19-F20 58° | 0.31 |
| 4 | C1-N2-C4-C5 -158°; C6-C7-N9-N10 -10°; N9-N10-C11-C12 -5°; C7-C17-O18-C19 -112°; C17-O18-C19-F20 59° | 2.54 |
| 5 | C1-N2-C4-C5 -170°; C6-C7-N9-N10 -176°; N9-N10-C11-C12 3°; C7-C17-O18-C19 -141°; C17-O18-C19-F20 -58° | 5.93 |